Computed geometry (gas phase, Å, at the energy minimum):

34
C12H13ClN6O2
N -0.0461 0.2613 1.5681
H 0.2662 0.2977 3.6230
C -1.3567 -1.1221 0.1554
H -1.8714 -3.2841 -0.0046
H -3.1576 -2.4256 -2.0810
O -3.6547 -1.5919 -4.0191
H 1.4676 2.3731 3.6554
C 2.9848 0.4796 1.9779
H -3.5873 -1.9759 -4.8945
H -0.3359 0.9848 0.9294
C 4.1777 0.1303 1.3944
H -4.2095 0.3729 -2.4300
H 4.5735 -0.8723 1.3580
H -2.7086 1.2731 -2.6249
C -2.9779 -0.3333 -4.0172
C -1.9255 -2.2642 -0.3356
C 0.8015 0.5417 2.7089
H -3.4156 0.3313 -4.7637
H 1.9217 -1.2274 2.5113
N 4.4840 2.4690 0.7881
C -0.4803 -0.9985 1.3284
H -1.9187 -0.4706 -4.2469
O -0.1565 -1.9526 2.0286
C 4.8654 1.2099 0.8218
H 0.6001 2.6580 2.1445
N -2.6428 -1.8604 -1.4262
C 2.6087 1.8401 1.9275
Cl 6.3829 0.8787 0.0586
N 2.0424 -0.2377 2.6658
C 1.2970 1.9928 2.6482
C -3.1422 0.2753 -2.6392
C -2.4820 -0.5133 -1.5613
N 3.3036 2.7935 1.3670
N -1.7077 -0.0331 -0.6159
SMILES: O=C(N[C@@H]1Cc2nnc(Cl)cc2N1)c1c[nH]c(CCO)n1

25
C9H9N5OS
H 3.5863 -0.8274 2.1768
N 0.5051 0.5215 -0.4736
H -4.7253 -2.1500 -0.9082
H 3.1506 0.4495 4.3470
C -1.7627 -1.1533 -1.5594
C -1.1362 0.9998 -2.2096
N 0.9954 1.2353 2.1613
H 0.1544 -1.9015 -1.3449
N -2.6444 -2.1348 -1.2330
C -3.8368 -1.5993 -1.1725
C 2.7919 -0.1233 2.3360
S -3.9346 0.0922 -1.5168
C 1.5037 1.3403 3.3625
H -0.0788 1.0985 0.1109
C 0.0856 0.1370 -1.8085
H 0.9329 0.2478 -2.4786
H 1.1334 1.9687 4.1532
C 1.5521 -0.0981 0.1184
O 2.2398 -0.9388 -0.4469
C 1.7963 0.3207 1.5109
H -1.0834 1.9872 -1.7544
N 2.5940 0.5388 3.5171
N -0.4070 -1.2462 -1.8695
H -1.1702 1.1231 -3.2934
C -2.2421 0.1121 -1.7248
SMILES: O=C(N[C@@H]1Cc2scnc2N1)c1c[nH]cn1

41
C13H19BClN3O4
H -1.8175 -0.3133 -0.1949
C 0.7639 1.3857 2.5227
N 0.9163 1.2105 -0.4819
C -0.2330 0.5961 1.6495
H -4.7289 -2.2037 -2.4378
H 0.8454 1.9860 -1.1302
C 1.3895 0.3701 3.5046
H 1.3381 0.7072 4.5373
H 2.2125 -0.7001 1.1359
H 4.4083 -0.5242 -2.5161
O -1.4134 2.1825 -2.0862
C 1.3437 -1.3292 0.9195
C -4.4080 -0.3552 -3.6672
H -0.3135 -0.9080 3.8982
H -0.6072 2.2384 0.3777
N -3.5317 0.6960 -3.4474
C 1.0394 -1.3126 -0.5762
C -0.3430 1.1868 0.2452
C 0.2015 -0.8679 1.8205
H 0.2455 2.1883 3.0444
Cl -1.2112 -1.9822 1.5568
C 1.3146 0.0269 -1.2758
N -1.4441 0.5758 -0.4869
H 0.0077 -1.6246 -0.7299
H 1.6012 -2.3426 1.2298
H 0.7725 0.0002 -2.2295
H 3.0081 1.5654 -0.3070
C 0.5946 -0.9211 3.2954
H 1.5243 1.8420 1.8926
C -2.9247 0.3788 -2.3539
H -5.0635 -0.3794 -4.5180
B 2.8721 0.1618 -1.5594
C -4.2730 -1.2616 -2.6739
H -1.2263 0.6720 2.0984
O -3.3190 -0.8052 -1.8146
O 3.6123 1.0830 -0.8877
H 1.6530 -2.0651 -1.0726
H 2.4416 0.2133 3.2708
H 1.1475 -1.8282 3.5354
C -1.8603 1.1410 -1.6420
O 3.4648 -0.6835 -2.4456
SMILES: O=C(N[C@@H]1N[C@@H](B(O)O)CC[C@@]2(Cl)CCC[C@@H]12)c1ncco1

41
C13H19BClN3O4
C -1.8078 -1.7110 1.6717
C -0.0099 -0.0943 2.1598
H -2.0690 0.4527 1.8165
H 1.1625 -1.5584 3.2757
H -0.0730 2.5732 1.7496
H 1.5399 0.2141 0.7119
H -1.7025 -2.2954 0.7555
O 0.8809 -1.7147 -4.0353
C -1.3650 0.0487 -0.0991
H 0.7288 1.6572 -1.0467
N -0.3790 -0.7595 -0.8124
H -2.0730 3.5842 -0.3946
H -1.2206 -2.0211 3.7392
H -2.8541 -1.7571 1.9664
C -1.3575 -0.2540 1.3980
B -0.2068 3.6453 -0.7968
C -0.8631 -2.2676 2.7406
C 0.0067 2.1342 -0.3672
Cl -0.4190 0.6714 3.7671
C 1.0792 0.7656 1.5366
H 1.4978 2.7894 0.9992
H 3.4482 -3.2172 -2.7266
H 2.3084 -2.6655 -5.2107
C 0.6266 2.1335 1.0342
H -1.6494 1.5421 -1.3660
C 2.0264 -2.4315 -4.2025
C -0.3808 -0.8040 -2.1596
N 1.7296 -2.1165 -2.0205
H 0.4073 -1.1827 -0.3474
H -2.3413 -0.2745 -0.4664
H 1.8565 0.8867 2.2924
H -0.7528 -3.3483 2.6776
C 0.4369 -1.5230 2.4657
O -1.4348 4.2259 -0.7250
C 0.7741 -1.5690 -2.7051
C 2.5524 -2.6821 -2.9818
O -1.2153 -0.2774 -2.8743
O 0.8677 4.3777 -1.1952
H 0.9170 -1.9326 1.5699
N -1.3029 1.4663 -0.4153
H 0.6307 5.2893 -1.3791
SMILES: O=C(N[C@@H]1N[C@@H](B(O)O)CC[C@]2(Cl)CCC[C@H]12)c1ncco1

26
C8H13FN2O2
O -0.7011 1.0519 -2.3486
F 3.0261 -1.9154 -0.8085
C 2.3363 -1.8490 0.4245
H 4.0697 -0.9225 1.2553
O 1.2287 0.7250 0.5774
H 3.0894 0.7108 -0.3208
H 0.5215 -2.2607 -0.3602
H -3.8350 2.4521 0.2415
C 2.6423 0.5906 0.6706
C -3.6423 0.2951 -0.2427
H -3.2531 -0.6014 0.2162
H 1.1013 -0.0753 -1.3052
C 2.9922 -0.7662 1.2521
C -3.1481 1.6208 0.2357
N 0.9604 -1.5632 0.2260
H 2.6204 -0.8359 2.2734
C -1.2969 0.7144 -1.3451
H -4.6683 0.2223 -0.5667
H 2.9853 1.4002 1.3084
H 2.4401 -2.8376 0.8657
C 0.6942 -0.2323 -0.3033
H -3.1408 1.5800 -1.9852
H -1.1903 -0.1857 0.5093
H -2.4019 1.6430 1.0162
N -0.7142 -0.0625 -0.3687
C -2.7158 1.1019 -1.1173
SMILES: O=C(N[C@@H]1N[C@@H](F)CCO1)C1CC1

26
C8H13FN2O2
O 0.4155 -0.8722 1.3045
F -2.7376 2.4068 1.3311
C 1.2391 -0.5680 0.4584
H 3.4269 -3.2217 0.3400
H -2.2595 1.2406 -2.4777
C 3.2010 -1.5328 1.7587
H -2.8893 -0.3897 -2.2045
C -0.2798 0.9360 -0.7671
C -3.0820 0.9466 -0.5030
H -0.9294 0.6972 1.1066
H -2.0751 2.8482 -0.5051
H -0.1500 1.7686 -1.4686
C 2.7058 -2.6100 0.8587
C 2.5982 -1.1677 0.4233
N -0.8725 1.4569 0.4328
H 3.2691 -0.8264 -0.3516
H 4.2655 -1.3977 1.8667
C -2.1866 1.9760 0.1473
H 1.6772 0.4321 -1.2544
O -1.0668 -0.0626 -1.4094
H 1.7745 -3.0849 1.1246
N 1.0073 0.3697 -0.5102
H -4.0404 1.3856 -0.7800
C -2.3551 0.4333 -1.7390
H -3.2509 0.1300 0.1992
H 2.5949 -1.2939 2.6185
SMILES: O=C(N[C@@H]1N[C@H](F)CCO1)C1CC1